Reaction enthalpies from bond strengths (calculated, isolated molecules, 298.15 K, bond dissociation enthalpies in kJ/mol, ±2 kJ/mol)

CC(C#N)C(=O)O + ammonia (N) -> NC(=O)O + CCC#N: ΔH -39 kJ/mol
  broken: C-C in CC(C#N)C(=O)O 334, N-H in ammonia (N) 449
  formed: C-N in NC(=O)O 435, C-H in CCC#N 387

CC(C(=O)O)C(=O)O + chloromethane (CCl) -> CC(C)C(=O)O + O=C(O)Cl: ΔH -5 kJ/mol
  broken: C-C in CC(C(=O)O)C(=O)O 341, C-Cl in chloromethane (CCl) 350
  formed: C-C in CC(C)C(=O)O 344, C-Cl in O=C(O)Cl 352